Computed conformers (isolated molecules, atoms numbered as in the SMILES, hydrogens last, ±0.4 kJ/mol)

C=C/C=C/C(=C)NC(C)=O

{"conformer": "1", "shape": "C1-C2-C3-C4 -179°; C3-C4-C5-C6 -170°; C4-C5-N7-C8 -168°; C5-N7-C8-C9 178°", "relative_energy_kj_per_mol": 0.00}
{"conformer": "2", "shape": "C1-C2-C3-C4 180°; C3-C4-C5-C6 170°; C4-C5-N7-C8 138°; C5-N7-C8-C9 -5°", "relative_energy_kj_per_mol": 6.11}
{"conformer": "3", "shape": "C1-C2-C3-C4 -180°; C3-C4-C5-C6 -37°; C4-C5-N7-C8 169°; C5-N7-C8-C9 -176°", "relative_energy_kj_per_mol": 8.28}
{"conformer": "4", "shape": "C1-C2-C3-C4 180°; C3-C4-C5-C6 33°; C4-C5-N7-C8 31°; C5-N7-C8-C9 178°", "relative_energy_kj_per_mol": 11.68}
{"conformer": "5", "shape": "C1-C2-C3-C4 -31°; C3-C4-C5-C6 168°; C4-C5-N7-C8 170°; C5-N7-C8-C9 179°", "relative_energy_kj_per_mol": 12.61}

C=C/C=C\C(=C)NC(C)=O

{"conformer": "1", "shape": "C1-C2-C3-C4 175°; C3-C4-C5-C6 -49°; C4-C5-N7-C8 174°; C5-N7-C8-C9 177°", "relative_energy_kj_per_mol": 0.00}
{"conformer": "2", "shape": "C1-C2-C3-C4 -175°; C3-C4-C5-C6 -150°; C4-C5-N7-C8 -172°; C5-N7-C8-C9 179°", "relative_energy_kj_per_mol": 0.51}
{"conformer": "3", "shape": "C1-C2-C3-C4 -175°; C3-C4-C5-C6 42°; C4-C5-N7-C8 30°; C5-N7-C8-C9 179°", "relative_energy_kj_per_mol": 5.46}
{"conformer": "4", "shape": "C1-C2-C3-C4 178°; C3-C4-C5-C6 162°; C4-C5-N7-C8 135°; C5-N7-C8-C9 0°", "relative_energy_kj_per_mol": 6.69}
{"conformer": "5", "shape": "C1-C2-C3-C4 47°; C3-C4-C5-C6 -169°; C4-C5-N7-C8 -178°; C5-N7-C8-C9 176°", "relative_energy_kj_per_mol": 7.85}